# Effects of one substituent (computed, isolated molecules, 298.15 K, ±0.02 eV)

## Bond dissociation enthalpy

| substituent | molecule | product | bond dissociation enthalpy (eV) |
| --- | --- | --- | --- |
| formyl | CC(=O)OCC(C)CC=O | CC(=O)OC[CH]CC=O + [CH3] | 3.870 |
| acetyl | CC(=O)CC(C)COC(C)=O | CC(=O)C[CH]COC(C)=O + [CH3] | 3.889 |
| ethyl | CCCC(C)COC(C)=O | CCC[CH]COC(C)=O + [CH3] | 3.843 |
| acetoxy | CC(=O)OCC(C)COC(C)=O | CC(=O)OC[CH]COC(C)=O + [CH3] | 3.920 |
| H | CC(=O)OCC(C)C | C[CH]COC(C)=O + [CH3] | 3.868 |
| methyl | CCC(C)COC(C)=O | CC[CH]COC(C)=O + [CH3] | 3.873 |
| fluoro | CC(=O)OCC(C)CF | CC(=O)OC[CH]CF + [CH3] | 3.966 |
| cyano | CC(=O)OCC(C)CC#N | CC(=O)OC[CH]CC#N + [CH3] | 3.967 |
| vinyl | C=CCC(C)COC(C)=O | C=CC[CH]COC(C)=O + [CH3] | 3.894 |
| methoxy | COCC(C)COC(C)=O | COC[CH]COC(C)=O + [CH3] | 3.935 |
| amino | CC(=O)OCC(C)CN | CC(=O)OC[CH]CN + [CH3] | 3.957 |
| nitro | CC(=O)OCC(C)C[N+](=O)[O-] | CC(=O)OC[CH]C[N+](=O)[O-] + [CH3] | 3.939 |
| methoxycarbonyl | COC(=O)CC(C)COC(C)=O | COC(=O)C[CH]COC(C)=O + [CH3] | 3.944 |
| carboxy | CC(=O)OCC(C)CC(=O)O | CC(=O)OC[CH]CC(=O)O + [CH3] | 3.907 |
| benzyl | CC(=O)OCC(C)CCc1ccccc1 | CC(=O)OC[CH]CCc1ccccc1 + [CH3] | 3.785 |
| isopropyl | CC(=O)OCC(C)CC(C)C | CC(=O)OC[CH]CC(C)C + [CH3] | 3.825 |
| acetamido | CC(=O)NCC(C)COC(C)=O | CC(=O)NC[CH]COC(C)=O + [CH3] | 3.840 |
| carbamoyl | CC(=O)OCC(C)CC(N)=O | CC(=O)OC[CH]CC(N)=O + [CH3] | 3.848 |
| hydroxymethyl | CC(=O)OCC(C)CCO | CC(=O)OC[CH]CCO + [CH3] | 3.851 |
| hydroxy | CC(=O)OCC(C)CO | CC(=O)OC[CH]CO + [CH3] | 3.919 |
| methylthio | CSCC(C)COC(C)=O | CSC[CH]COC(C)=O + [CH3] | 3.783 |
| tert-butyl | CC(=O)OCC(C)CC(C)(C)C | CC(=O)OC[CH]CC(C)(C)C + [CH3] | 3.763 |
| bromo | CC(=O)OCC(C)CBr | CC(=O)OC[CH]CBr + [CH3] | 3.805 |
| chloro | CC(=O)OCC(C)CCl | CC(=O)OC[CH]CCl + [CH3] | 3.876 |
| ethynyl | C#CCC(C)COC(C)=O | C#CC[CH]COC(C)=O + [CH3] | 3.935 |
| trifluoromethyl | CC(=O)OCC(C)CC(F)(F)F | CC(=O)OC[CH]CC(F)(F)F + [CH3] | 3.892 |
| mercapto | CC(=O)OCC(C)CS | CC(=O)OC[CH]CS + [CH3] | 3.856 |
| phenyl | CC(=O)OCC(C)Cc1ccccc1 | CC(=O)OC[CH]Cc1ccccc1 + [CH3] | 3.855 |
| methylsulfonyl | CC(=O)OCC(C)CS(C)(=O)=O | CC(=O)OC[CH]CS(C)(=O)=O + [CH3] | 3.797 |
| dimethylamino | CC(=O)OCC(C)CN(C)C | CC(=O)OC[CH]CN(C)C + [CH3] | 3.897 |
| cyclopropyl | CC(=O)OCC(C)CC1CC1 | CC(=O)OC[CH]CC1CC1 + [CH3] | 3.892 |
| aminomethyl | CC(=O)OCC(C)CCN | CC(=O)OC[CH]CCN + [CH3] | 3.860 |

| substituent | molecule | product | bond dissociation enthalpy (eV) |
| --- | --- | --- | --- |
| cyanomethyl | CC(CC#N)OO | C[CH]CC#N + [O]O | 3.144 |
| acetoxy | CC(=O)OC(C)OO | C[CH]OC(C)=O + [O]O | 3.272 |
| 4-aminophenyl | CC(OO)c1ccc(N)cc1 | C[CH]c1ccc(N)cc1 + [O]O | 2.599 |
| methylthio | CSC(C)OO | C[CH]SC + [O]O | 2.890 |
| silyl | CC([SiH3])OO | C[CH][SiH3] + [O]O | 2.807 |
| trifluoromethyl | CC(OO)C(F)(F)F | C[CH]C(F)(F)F + [O]O | 3.001 |
| 2-thienyl | CC(OO)c1cccs1 | C[CH]c1cccs1 + [O]O | 2.464 |
| tert-butyl | CC(OO)C(C)(C)C | C[CH]C(C)(C)C + [O]O | 3.067 |
| dihydroxyboryl | CC(OO)B(O)O | C[CH]B(O)O + [O]O | 2.675 |
| dimethylphosphino | CC(OO)P(C)C | C[CH]P(C)C + [O]O | 2.847 |
| H | CCOO | [CH2]C + [O]O | 3.036 |
| methylsulfonyl | CC(OO)S(C)(=O)=O | C[CH]S(C)(=O)=O + [O]O | 3.110 |
| allyl | C=CCC(C)OO | C=CC[CH]C + [O]O | 3.119 |
| cyclopropyl | CC(OO)C1CC1 | C[CH]C1CC1 + [O]O | 3.034 |
| carboxymethyl | CC(CC(=O)O)OO | C[CH]CC(=O)O + [O]O | 3.139 |
| formyl | CC(C=O)OO | C[CH]C=O + [O]O | 2.637 |
| trifluoromethoxy | CC(OO)OC(F)(F)F | C[CH]OC(F)(F)F + [O]O | 3.245 |
| nitro | CC(OO)[N+](=O)[O-] | C[CH][N+](=O)[O-] + [O]O | 3.033 |
| 4-fluorophenyl | CC(OO)c1ccc(F)cc1 | C[CH]c1ccc(F)cc1 + [O]O | 2.604 |
| amino | CC(N)OO | C[CH]N + [O]O | 3.101 |
| 2-furyl | CC(OO)c1ccco1 | C[CH]c1ccco1 + [O]O | 2.424 |
| trimethylsilyl | CC(OO)[Si](C)(C)C | C[CH][Si](C)(C)C + [O]O | 2.868 |
| isopropenyl | C=C(C)C(C)OO | C=C(C)[CH]C + [O]O | 2.537 |
| dimethylamino | CC(OO)N(C)C | C[CH]N(C)C + [O]O | 3.015 |
| propynyl | CC#CC(C)OO | CC#C[CH]C + [O]O | 2.558 |
| bromo | CC(Br)OO | C[CH]Br + [O]O | 3.154 |
| isopropyl | CC(C)C(C)OO | C[CH]C(C)C + [O]O | 3.082 |
| 2-hydroxyethyl | CC(CCO)OO | C[CH]CCO + [O]O | 3.171 |
| acetyl | CC(=O)C(C)OO | C[CH]C(C)=O + [O]O | 2.718 |
| 4-(trifluoromethyl)phenyl | CC(OO)c1ccc(C(F)(F)F)cc1 | C[CH]c1ccc(C(F)(F)F)cc1 + [O]O | 2.573 |
| benzyl | CC(Cc1ccccc1)OO | C[CH]Cc1ccccc1 + [O]O | 3.132 |
| 4-cyanophenyl | CC(OO)c1ccc(C#N)cc1 | C[CH]c1ccc(C#N)cc1 + [O]O | 2.533 |
| carbamoyl | CC(OO)C(N)=O | C[CH]C(N)=O + [O]O | 2.869 |
| ethynyl | C#CC(C)OO | C#C[CH]C + [O]O | 2.536 |
| fluoro | CC(F)OO | C[CH]F + [O]O | 3.444 |
| carboxy | CC(OO)C(=O)O | C[CH]C(=O)O + [O]O | 2.781 |
| 4-chlorophenyl | CC(OO)c1ccc(Cl)cc1 | C[CH]c1ccc(Cl)cc1 + [O]O | 2.582 |
| ethyl | CCC(C)OO | C[CH]CC + [O]O | 3.093 |
| hydroxymethyl | CC(CO)OO | C[CH]CO + [O]O | 3.151 |
| methoxymethyl | COCC(C)OO | C[CH]COC + [O]O | 3.150 |

## Deprotonation enthalpy

| substituent | molecule | product | deprotonation enthalpy (eV) |
| --- | --- | --- | --- |
| methyl | CCNC(=O)NCC(F)(F)F | CCNC(=O)[N-]CC(F)(F)F | 15.176 |
| carbamoyl | NC(=O)CNC(=O)NCC(F)(F)F | NC(=O)CNC(=O)[N-]CC(F)(F)F | 14.680 |
| mercapto | O=C(NCS)NCC(F)(F)F | O=C([N-]CC(F)(F)F)NCS | 14.848 |
| fluoro | O=C(NCF)NCC(F)(F)F | O=C([N-]CC(F)(F)F)NCF | 14.820 |
| hydroxymethyl | O=C(NCCO)NCC(F)(F)F | O=C([N-]CC(F)(F)F)NCCO | 14.730 |
| amino | NCNC(=O)NCC(F)(F)F | NCNC(=O)[N-]CC(F)(F)F | 15.023 |
| aminomethyl | NCCNC(=O)NCC(F)(F)F | NCCNC(=O)[N-]CC(F)(F)F | 15.073 |
| methoxycarbonyl | COC(=O)CNC(=O)NCC(F)(F)F | COC(=O)CNC(=O)[N-]CC(F)(F)F | 15.070 |
| H | CNC(=O)NCC(F)(F)F | CNC(=O)[N-]CC(F)(F)F | 15.163 |
| ethyl | CCCNC(=O)NCC(F)(F)F | CCCNC(=O)[N-]CC(F)(F)F | 15.146 |
| methoxy | COCNC(=O)NCC(F)(F)F | COCNC(=O)[N-]CC(F)(F)F | 15.000 |
| chloro | O=C(NCCl)NCC(F)(F)F | O=C([N-]CC(F)(F)F)NCCl | 14.694 |
| acetamido | CC(=O)NCNC(=O)NCC(F)(F)F | CC(=O)NCNC(=O)[N-]CC(F)(F)F | 14.865 |
| phenyl | O=C(NCc1ccccc1)NCC(F)(F)F | O=C([N-]CC(F)(F)F)NCc1ccccc1 | 15.001 |
| trifluoromethyl | O=C(NCC(F)(F)F)NCC(F)(F)F | O=C([N-]CC(F)(F)F)NCC(F)(F)F | 14.799 |
| acetoxy | CC(=O)OCNC(=O)NCC(F)(F)F | CC(=O)OCNC(=O)[N-]CC(F)(F)F | 14.895 |
| vinyl | C=CCNC(=O)NCC(F)(F)F | C=CCNC(=O)[N-]CC(F)(F)F | 15.062 |
| benzyl | O=C(NCCc1ccccc1)NCC(F)(F)F | O=C([N-]CC(F)(F)F)NCCc1ccccc1 | 15.014 |
| cyclopropyl | O=C(NCC1CC1)NCC(F)(F)F | O=C([N-]CC(F)(F)F)NCC1CC1 | 15.128 |
| formyl | O=CCNC(=O)NCC(F)(F)F | O=CCNC(=O)[N-]CC(F)(F)F | 14.865 |
| tert-butyl | CC(C)(C)CNC(=O)NCC(F)(F)F | CC(C)(C)CNC(=O)[N-]CC(F)(F)F | 15.102 |
| ethynyl | C#CCNC(=O)NCC(F)(F)F | C#CCNC(=O)[N-]CC(F)(F)F | 14.960 |
| methylsulfonyl | CS(=O)(=O)CNC(=O)NCC(F)(F)F | CS(=O)(=O)CNC(=O)[N-]CC(F)(F)F | 14.527 |
| dimethylamino | CN(C)CNC(=O)NCC(F)(F)F | CN(C)CNC(=O)[N-]CC(F)(F)F | 15.153 |
| methylthio | CSCNC(=O)NCC(F)(F)F | CSCNC(=O)[N-]CC(F)(F)F | 14.895 |
| nitro | O=C(NC[N+](=O)[O-])NCC(F)(F)F | O=C([N-]CC(F)(F)F)NC[N+](=O)[O-] | 14.610 |
| acetyl | CC(=O)CNC(=O)NCC(F)(F)F | CC(=O)CNC(=O)[N-]CC(F)(F)F | 14.909 |
| cyano | N#CCNC(=O)NCC(F)(F)F | N#CCNC(=O)[N-]CC(F)(F)F | 14.685 |
| bromo | O=C(NCBr)NCC(F)(F)F | O=C([N-]CC(F)(F)F)NCBr | 14.590 |
| isopropyl | CC(C)CNC(=O)NCC(F)(F)F | CC(C)CNC(=O)[N-]CC(F)(F)F | 15.114 |
| carboxy | O=C(O)CNC(=O)NCC(F)(F)F | O=C(O)CNC(=O)[N-]CC(F)(F)F | 14.327 |
| hydroxy | O=C(NCO)NCC(F)(F)F | O=C([N-]CC(F)(F)F)NCO | 14.860 |